Calculated bond dissociation enthalpies of CCS(=O)(=O)CC(=O)c1noc(C(=O)OC)c1SCN (gas phase, 298.15 K, ±0.7 kcal/mol):

bond	radicals formed	bond dissociation enthalpy (kcal/mol)
C-C	[CH3] + [CH2]S(=O)(=O)CC(=O)c1noc(C(=O)OC)c1SCN	93.5
C-S	[CH2]C + COC(=O)c1onc(C(=O)C[S](=O)=O)c1SCN	73.6
C-S	CC[S](=O)=O + [CH2]C(=O)c1noc(C(=O)OC)c1SCN	65.7
C-C	[CH2]S(=O)(=O)CC + COC(=O)c1onc([C]=O)c1SCN	89.3
C-C	CCS(=O)(=O)C[C]=O + COC(=O)c1on[c]c1SCN	103.8
C-C	CCS(=O)(=O)CC(=O)c1no[c]c1SCN + CO[C]=O	111.5
C-O	CCS(=O)(=O)CC(=O)c1noc([C]=O)c1SCN + C[O]	99.2
C-O	CCS(=O)(=O)CC(=O)c1noc(C([O])=O)c1SCN + [CH3]	83.6
C-S	CCS(=O)(=O)CC(=O)c1[c]c(C(=O)OC)on1 + NC[S]	96.8
C-S	CCS(=O)(=O)CC(=O)c1noc(C(=O)OC)c1[S] + [CH2]N	66.9
C-N	[CH2]Sc1c(C(=O)CS(=O)(=O)CC)noc1C(=O)OC + [NH2]	84.0
C-H	[CH2]CS(=O)(=O)CC(=O)c1noc(C(=O)OC)c1SCN + [H]	101.9
C-H	C[CH]S(=O)(=O)CC(=O)c1noc(C(=O)OC)c1SCN + [H]	100.0
C-H	CCS(=O)(=O)[CH]C(=O)c1noc(C(=O)OC)c1SCN + [H]	97.8
C-H	[CH2]OC(=O)c1onc(C(=O)CS(=O)(=O)CC)c1SCN + [H]	99.7
C-H	CCS(=O)(=O)CC(=O)c1noc(C(=O)OC)c1S[CH]N + [H]	89.1
N-H	CCS(=O)(=O)CC(=O)c1noc(C(=O)OC)c1SC[NH] + [H]	101.7